Calculated geometry (isolated molecules, Å, at the energy minimum)

**CN(O)[C@@]1(NO)S[C@@H](Cc2nnsn2)C[C@@]2(C(F)(F)F)N[C@@H]12, C9H13F3N6O2S2**

Rotational constants (GHz): 0.345, 0.165, 0.134

35
CN(O)[C@@]1(NO)S[C@@H](Cc2nnsn2)C[C@@]2(C(F)(F)F)N[C@@H]12
H 1.430 2.150 -2.478
N 0.104 1.024 -1.727
H -0.783 0.996 -2.222
H 0.512 -3.300 -2.821
H 2.434 0.030 -1.128
H 0.396 -0.883 2.401
O -0.652 -1.017 -3.266
F 2.775 1.955 1.384
S -1.132 -0.647 -0.158
N -5.189 0.955 0.805
H -2.088 -0.431 2.547
H -1.590 1.205 2.990
F 3.332 0.304 2.649
C 0.315 -0.332 -1.238
H 2.953 -1.664 0.324
N 1.963 -1.452 0.400
N -3.168 2.313 1.001
C 0.572 0.063 1.889
H 0.916 -2.903 -1.133
H -0.776 -2.911 -1.661
H -0.185 -0.587 -3.989
S -4.654 2.461 0.387
C 0.250 -2.689 -1.963
H 0.820 0.811 2.646
N 0.409 -1.291 -2.342
F 4.046 0.387 0.622
C -3.106 1.098 1.514
C 2.985 0.635 1.400
N -4.234 0.326 1.414
C 1.636 -0.348 -0.502
C 1.757 -0.116 0.958
C -0.696 0.505 1.179
H -0.555 1.486 0.726
O 1.071 1.305 -2.759
C -1.869 0.561 2.154

**CN(O)[C@@]1(NO)S[C@@H](Cc2nnsn2)C[C@@]2(C(F)(F)F)N[C@H]12, C9H13F3N6O2S2**

Rotational constants (GHz): 0.424, 0.154, 0.130

35
CN(O)[C@@]1(NO)S[C@@H](Cc2nnsn2)C[C@@]2(C(F)(F)F)N[C@H]12
C 1.171 2.378 0.740
H 1.631 -2.559 -1.033
C -1.057 -0.644 -0.718
H 1.396 -2.448 -3.582
H -1.415 -0.017 -3.238
N 1.775 3.010 3.050
S 1.400 0.130 -0.740
N 0.130 -1.316 -2.753
S 1.113 3.878 4.241
F -1.509 -1.495 2.843
F 0.489 -1.688 2.098
H -0.269 -0.361 -4.532
C -0.756 0.768 1.207
H -0.871 0.933 2.279
H -0.357 -4.003 -0.495
N -0.243 4.336 3.415
H 0.595 2.869 -0.043
H 1.336 0.438 1.630
F -1.092 -2.938 1.317
H -1.157 0.355 -1.121
C 0.184 -1.228 -1.317
H 2.228 2.443 0.488
C -0.786 -1.696 1.724
H -2.490 -1.965 0.011
N -2.350 -0.964 -0.090
C 0.751 0.906 0.842
O -0.040 -3.553 -1.283
N 0.674 -2.442 -0.718
N -0.200 3.829 2.224
H 0.197 0.757 -3.227
C 0.939 3.089 2.031
O 1.465 -1.564 -3.210
C -1.170 -0.605 0.745
H -1.352 1.517 0.687
C -0.362 -0.151 -3.471

**C=C(C)[C@@H](Cl)CC, C6H11Cl**

Rotational constants (GHz): 2.177, 1.839, 1.300

18
C=C(C)[C@@H](Cl)CC
H 1.746 0.536 2.097
C 1.138 -0.152 1.515
H -1.536 -1.617 -1.189
C -2.002 0.281 -0.271
C 1.020 0.316 0.097
H 0.265 -0.095 -1.849
C -1.118 -0.947 -0.437
H 2.029 2.149 0.358
H 0.157 -0.224 1.989
H 1.418 1.796 -1.352
H -2.047 0.857 -1.196
H 1.592 -1.141 1.556
H -1.624 0.941 0.509
H -1.066 -1.513 0.493
C 0.290 -0.570 -0.870
Cl 1.240 -2.090 -1.120
C 1.513 1.483 -0.321
H -3.017 -0.011 -0.008

**CCNS(=O)(=O)c1cccc(-c2ccccc2)c1, C14H15NO2S**

Rotational constants (GHz): 0.732, 0.191, 0.186

33
CCNS(=O)(=O)c1cccc(-c2ccccc2)c1
C -1.140 -1.978 1.042
N 0.525 3.058 -1.152
C -0.112 0.281 0.777
H -1.098 0.726 0.761
H -2.273 -5.036 0.091
C 1.578 2.685 -2.097
C -3.378 -3.643 1.294
H -0.312 -3.567 -0.142
C 0.042 -1.099 0.911
H 2.500 3.137 -1.739
C -1.160 -3.240 0.443
H -4.222 -2.056 2.468
C -2.259 -1.563 1.770
H 1.721 1.600 -2.122
H -4.242 -4.285 1.391
H -2.250 -0.598 2.259
C 1.337 -1.627 0.929
C 2.294 0.574 0.690
C -2.271 -4.066 0.567
C 2.450 -0.802 0.822
O 2.013 3.470 0.762
C -3.369 -2.389 1.894
O -0.450 3.197 1.083
C 1.226 3.205 -3.476
H -0.406 2.762 -1.412
H 3.144 1.237 0.628
H 3.441 -1.229 0.859
S 0.775 2.837 0.447
H 2.000 2.929 -4.190
H 1.472 -2.692 1.059
C 1.007 1.100 0.668
H 0.284 2.781 -3.824
H 1.131 4.288 -3.462

**COC(=O)n1nnc(COc2csnn2)n1, C6H6N6O3S**

Rotational constants (GHz): 0.855, 0.273, 0.230

22
COC(=O)n1nnc(COc2csnn2)n1
C -0.055 -1.496 -2.305
C -0.329 2.100 0.911
H 0.076 -1.182 -3.337
C 2.411 -2.957 -0.066
N -1.777 0.182 -1.608
O -1.366 2.870 1.175
N -1.856 1.149 -0.751
N 0.190 0.263 -0.563
H 3.423 -2.777 -0.380
H -2.054 4.357 2.344
O 0.748 2.110 1.418
S 1.957 -3.741 1.349
H -0.799 -2.291 -2.264
O 1.219 -1.959 -1.889
H -0.322 4.503 1.923
N 0.326 -3.565 1.060
N -0.672 1.184 -0.131
H -0.838 3.311 3.135
C 1.251 -2.596 -0.704
N 0.112 -2.945 -0.058
C -0.527 -0.347 -1.478
C -1.118 3.826 2.221